## Computed proton affinities (gas phase, 298.15 K, machine-learned potential, ±0.5 kcal/mol)

### CCC1CN1

ion formed: atom, proton affinity (kcal/mol)
CCC1C[NH2+]1: N, 221.8

### O=C(O)N1CCCOC1

OC(=[OH+])N1CCCOC1: O, 203.9
O=C(O)N1CCC[OH+]C1: O, 195.3

### COCC(=O)OCO

COCC(=[OH+])OCO: O, 201.8
C[OH+]CC(=O)OCO: O, 195.3
COCC(=O)[OH+]CO: O, 184.8

### COC(=O)OCC=O

COC(=[OH+])OCC=O: O, 197.9
COC(=O)[OH+]CC=O: O, 179.9
C[OH+]C(=O)OCC=O: O, 175.9

### CP(C)CP(C)C1CC1

CP(C[PH+](C)C)C1CC1: P, 233.9
CP(C)C[PH+](C)C1CC1: P, 233.4

### C#CC=CC=C=O

C#CC=CC=C=[OH+]: O, 160.2